Molecules in contact (computed, gas phase, best geometry found, against the relaxed molecules far apart, machine-learned potential, ±0.4 kJ/mol)

{"pair": "fluorine, FF with bromine, BrBr", "interaction_energy_kj_per_mol": -4, "closest_contact": "F···Br 3.15 Å"}
{"pair": "CC(=O)OCS with ethane, CC", "interaction_energy_kj_per_mol": -9, "closest_contact": "H···H 2.68 Å"}
{"pair": "C#CCN with methylamine, CN", "interaction_energy_kj_per_mol": -23, "closest_contact": "H···N 2.21 Å"}
{"pair": "C/N=C(/C)Cl with 2-pyridone, O=c1cccc[nH]1", "interaction_energy_kj_per_mol": -25, "closest_contact": "H···O 2.37 Å"}
{"pair": "2-propanol, CC(C)O with hydrogen bromide, Br", "interaction_energy_kj_per_mol": -26, "closest_contact": "O···H 1.84 Å"}
{"pair": "2-pyridone, O=c1cccc[nH]1 with nitromethane, C[N+](=O)[O-]", "interaction_energy_kj_per_mol": -43, "closest_contact": "H···O 2.02 Å"}
{"pair": "[SiH3][C@@H]1CCN1 with uracil, O=c1cc[nH]c(=O)[nH]1", "interaction_energy_kj_per_mol": -49, "closest_contact": "N···H 1.86 Å"}
{"pair": "cyanide, [C-]#N with hydrogen fluoride, F", "interaction_energy_kj_per_mol": -111, "closest_contact": "N···H 1.54 Å"}